## Reaction enthalpies from bond strengths, calculated (gas phase, 298.15 K, bond dissociation enthalpies in kJ/mol, from a machine-learned potential, ±3 kJ/mol)

COC(=O)c1cccc2ccc(N(C)C)cc12 + chloromethane, CCl -> methane, C + COC(=O)c1cccc2ccc(N(C)C)c(Cl)c12; broken H-C in COC(=O)c1cccc2ccc(N(C)C)cc12 463, C-Cl in chloromethane, CCl 350; formed H-C in methane, C 438, C-Cl in COC(=O)c1cccc2ccc(N(C)C)c(Cl)c12 358; ΔH 813 - 796 = 17 kJ/mol

COC(=O)c1cccc2ccc(N)cc12 + methane, C -> Cc1cccc2ccc(N)cc12 + methyl formate, COC=O; broken C-C in COC(=O)c1cccc2ccc(N)cc12 445, C-H in methane, C 438; formed C-C in Cc1cccc2ccc(N)cc12 433, C-H in methyl formate, COC=O 416; ΔH 883 - 849 = 34 kJ/mol